**Computed conformers (gas phase, atoms numbered as in the SMILES, hydrogens last, from a machine-learned potential, ±0.1 kcal/mol)**

**CS[C@@]12NC[C@@H]1[C@H]2/C(=N\O)[C@H](C)CC(=O)Nc1cn[nH]n1**

conformer	shape	relative energy (kcal/mol)
1	C1-S2-C3-N4 -60°; C6-C7-C8-N9 163°; C8-N9-O10-H30 -179°; C7-C8-C11-C12 72°; C8-C11-C13-C14 -179°	0.00
2	C1-S2-C3-N4 -60°; C6-C7-C8-N9 163°; C8-N9-O10-H30 -178°; C7-C8-C11-C12 72°; C8-C11-C13-C14 -180°	0.01
3	C1-S2-C3-N4 -59°; C6-C7-C8-N9 161°; C8-N9-O10-H30 -179°; C7-C8-C11-C12 74°; C8-C11-C13-C14 -170°	0.09
4	C1-S2-C3-N4 -59°; C6-C7-C8-N9 161°; C8-N9-O10-H30 -179°; C7-C8-C11-C12 74°; C8-C11-C13-C14 -166°	0.15
5	C1-S2-C3-N4 -58°; C6-C7-C8-N9 163°; C8-N9-O10-H30 -180°; C7-C8-C11-C12 -152°; C8-C11-C13-C14 -176°	0.22

**CS(=O)(=O)c1cccc(NC(=O)CS)c1**

conformer	shape	relative energy (kcal/mol)
1	C1-S2-C5-C6 85°; C8-C9-N10-C11 0°; C9-N10-C11-O12 0°; N10-C11-C13-S14 -16°; C11-C13-S14-H25 -72°	0.00
2	C1-S2-C5-C6 105°; C8-C9-N10-C11 -165°; C9-N10-C11-O12 -2°; N10-C11-C13-S14 13°; C11-C13-S14-H25 73°	0.53
3	C1-S2-C5-C6 84°; C8-C9-N10-C11 -6°; C9-N10-C11-O12 -2°; N10-C11-C13-S14 -100°; C11-C13-S14-H25 -56°	2.09